Calculated conformers (gas phase, atoms numbered as in the SMILES, hydrogens last, from a machine-learned potential, ±0.004 eV)

CC(=O)N[C@H](O)[C@@H]1CCCCN1C(F)F

conformer	shape	ΔE (eV)
1	C1-C2-N4-C5 177°; C2-N4-C5-O6 -58°; N4-C5-O6-H21 62°; N4-C5-C7-C8 176°; C11-N12-C13-F14 -51°; C5 on C7 equatorial; C13 on N12 axial; hydrogen bond O6-H···O3 2.13 Å	0.000
2	C1-C2-N4-C5 170°; C2-N4-C5-O6 -133°; N4-C5-O6-H21 -150°; N4-C5-C7-C8 -66°; C11-N12-C13-F14 -161°; C5 on C7 axial; C13 on N12 axial; hydrogen bond O6-H···N12 2.12 Å	0.039
3	C1-C2-N4-C5 177°; C2-N4-C5-O6 -59°; N4-C5-O6-H21 61°; N4-C5-C7-C8 51°; C11-N12-C13-F14 -67°; C5 on C7 equatorial; C13 on N12 axial; hydrogen bond O6-H···O3 2.11 Å	0.115
4	C1-C2-N4-C5 171°; C2-N4-C5-O6 -160°; N4-C5-O6-H21 -113°; N4-C5-C7-C8 -154°; C11-N12-C13-F14 -60°; C5 on C7 equatorial; C13 on N12 equatorial; hydrogen bond O6-H···N12 2.08 Å	0.151
5	C1-C2-N4-C5 -169°; C2-N4-C5-O6 -61°; N4-C5-O6-H21 59°; N4-C5-C7-C8 68°; C11-N12-C13-F14 -157°; C5 on C7 equatorial; C13 on N12 equatorial; hydrogen bond O6-H···O3 2.02 Å	0.154

CC(=O)N[C@H](O)[C@H]1CNCC[C@@H](NC(=O)[C@H]2CNCCCN2)C1

conformer	shape	ΔE (eV)
1	C1-C2-N4-C5 -177°; C2-N4-C5-O6 -57°; N4-C5-O6-H29 58°; N4-C5-C7-C8 -58°; C11-C12-N13-C14 -79°; hydrogen bond N4-H···N9 2.11 Å; hydrogen bond O6-H···O3 2.03 Å	0.000
2	C1-C2-N4-C5 175°; C2-N4-C5-O6 -63°; N4-C5-O6-H29 66°; N4-C5-C7-C8 -63°; C11-C12-N13-C14 -78°; hydrogen bond O6-H···O3 2.28 Å; hydrogen bond N13-H···N22 2.12 Å	0.216
3	C1-C2-N4-C5 178°; C2-N4-C5-O6 -61°; N4-C5-O6-H29 63°; N4-C5-C7-C8 -67°; C11-C12-N13-C14 -96°; hydrogen bond O6-H···O3 2.19 Å; hydrogen bond N22-H···O15 2.18 Å	0.242
4	C1-C2-N4-C5 -175°; C2-N4-C5-O6 51°; N4-C5-O6-H29 -57°; N4-C5-C7-C8 177°; C11-C12-N13-C14 -73°; hydrogen bond O6-H···O3 2.02 Å	0.341
5	C1-C2-N4-C5 -177°; C2-N4-C5-O6 -154°; N4-C5-O6-H29 69°; N4-C5-C7-C8 62°; C11-C12-N13-C14 -78°; hydrogen bond N22-H···O15 2.10 Å	0.362

CC(=O)N[C@H](O)[C@@H]1CNCC[C@H](NC(=O)[C@@H]2CNCCCN2)C1

conformer	shape	ΔE (eV)
1	C1-C2-N4-C5 173°; C2-N4-C5-O6 -58°; N4-C5-O6-H29 62°; N4-C5-C7-C8 -64°; C11-C12-N13-C14 76°; hydrogen bond O6-H···O3 2.15 Å; hydrogen bond N13-H···N22 2.15 Å	0.000
2	C1-C2-N4-C5 178°; C2-N4-C5-O6 -60°; N4-C5-O6-H29 63°; N4-C5-C7-C8 63°; C11-C12-N13-C14 162°; hydrogen bond O6-H···O3 2.15 Å; hydrogen bond N22-H···O15 2.10 Å	0.021
3	C1-C2-N4-C5 177°; C2-N4-C5-O6 -58°; N4-C5-O6-H29 62°; N4-C5-C7-C8 -170°; C11-C12-N13-C14 73°; hydrogen bond O6-H···O3 2.11 Å	0.057
4	C1-C2-N4-C5 171°; C2-N4-C5-O6 -126°; N4-C5-O6-H29 180°; N4-C5-C7-C8 56°; C11-C12-N13-C14 78°; hydrogen bond N13-H···N22 2.12 Å	0.137
5	C1-C2-N4-C5 170°; C2-N4-C5-O6 -132°; N4-C5-O6-H29 -162°; N4-C5-C7-C8 58°; C11-C12-N13-C14 76°	0.168

CC(=O)N[C@H](O)C[C@@]1([Si](C)(C)C)CCC[C@H]1NO

conformer	shape	ΔE (eV)
1	C1-C2-N4-C5 173°; C2-N4-C5-O6 -60°; N4-C5-O6-H24 65°; N4-C5-C7-C8 90°; C5-C7-C8-Si9 66°; hydrogen bond O6-H···O3 2.14 Å; hydrogen bond O18-H···O6 1.98 Å	0.000
2	C1-C2-N4-C5 173°; C2-N4-C5-O6 -154°; N4-C5-O6-H24 -95°; N4-C5-C7-C8 179°; C5-C7-C8-Si9 54°; hydrogen bond O6-H···O18 1.79 Å	0.064
3	C1-C2-N4-C5 179°; C2-N4-C5-O6 -63°; N4-C5-O6-H24 62°; N4-C5-C7-C8 -68°; C5-C7-C8-Si9 -57°; hydrogen bond O6-H···O3 2.22 Å	0.068
4	C1-C2-N4-C5 -177°; C2-N4-C5-O6 -166°; N4-C5-O6-H24 77°; N4-C5-C7-C8 -174°; C5-C7-C8-Si9 -178°; hydrogen bond O18-H···O3 1.90 Å	0.107
5	C1-C2-N4-C5 175°; C2-N4-C5-O6 -171°; N4-C5-O6-H24 -90°; N4-C5-C7-C8 -170°; C5-C7-C8-Si9 -169°; hydrogen bond O18-H···O3 1.79 Å	0.131

CC(=O)N[C@H](O)C[C@@]1([Si](C)(C)C)CCC[C@@H]1NO

conformer	shape	ΔE (eV)
1	C1-C2-N4-C5 179°; C2-N4-C5-O6 -60°; N4-C5-O6-H24 62°; N4-C5-C7-C8 -165°; C5-C7-C8-Si9 60°; hydrogen bond O6-H···O3 2.15 Å	0.000
2	C1-C2-N4-C5 176°; C2-N4-C5-O6 -59°; N4-C5-O6-H24 62°; N4-C5-C7-C8 -179°; C5-C7-C8-Si9 164°; hydrogen bond O6-H···O3 2.13 Å	0.020
3	C1-C2-N4-C5 -175°; C2-N4-C5-O6 -147°; N4-C5-O6-H24 63°; N4-C5-C7-C8 -169°; C5-C7-C8-Si9 171°	0.095
4	C1-C2-N4-C5 -175°; C2-N4-C5-O6 -154°; N4-C5-O6-H24 67°; N4-C5-C7-C8 -159°; C5-C7-C8-Si9 -71°	0.106
5	C1-C2-N4-C5 173°; C2-N4-C5-O6 -93°; N4-C5-O6-H24 163°; N4-C5-C7-C8 -71°; C5-C7-C8-Si9 -60°	0.120

CC(=O)N[C@H](O)Cc1c(NN)nc(Br)c(O)c1[N+](=O)[O-]

conformer	shape	ΔE (eV)
1	C1-C2-N4-C5 -175°; C2-N4-C5-O6 -57°; N4-C5-O6-H26 57°; N4-C5-C7-C8 58°; C5-C7-C8-C9 81°; hydrogen bond N4-H···O20 1.98 Å; hydrogen bond O6-H···O3 1.98 Å; hydrogen bond N10-H···O6 1.91 Å	0.000
2	C1-C2-N4-C5 -180°; C2-N4-C5-O6 -59°; N4-C5-O6-H26 62°; N4-C5-C7-C8 -173°; C5-C7-C8-C9 -89°; hydrogen bond O6-H···O3 2.09 Å; hydrogen bond N10-H···O6 1.98 Å; hydrogen bond O16-H···O19 1.81 Å	0.104
3	C1-C2-N4-C5 179°; C2-N4-C5-O6 50°; N4-C5-O6-H26 -48°; N4-C5-C7-C8 -155°; C5-C7-C8-C9 -85°; hydrogen bond O6-H···O3 1.92 Å; hydrogen bond N10-H···O6 2.07 Å	0.193
4	C1-C2-N4-C5 178°; C2-N4-C5-O6 -55°; N4-C5-O6-H26 58°; N4-C5-C7-C8 65°; C5-C7-C8-C9 -92°; hydrogen bond O6-H···O3 2.03 Å; hydrogen bond O16-H···O20 1.80 Å	0.202
5	C1-C2-N4-C5 178°; C2-N4-C5-O6 -60°; N4-C5-O6-H26 62°; N4-C5-C7-C8 -57°; C5-C7-C8-C9 89°; hydrogen bond O6-H···O3 2.12 Å	0.217